Computed isomers (gas phase, 298.15 K)

C6H11NO2 (±0.19 kcal/mol)

isomer: enthalpy above the lowest of these (kcal/mol)
CC(=O)O/N=C\C(C)C: 0.9
CC(=O)O/N=C/C(C)C: 0.0

C13H23FN4OS (±0.3 kcal/mol)

CCO[C@H]1CC[C@H](F)CCN1CNc1nsc(CC)n1: 0.8
CCO[C@H]1CC[C@@H](F)CCN1CNc1nsc(CC)n1: 0.0

C9H12FN3O6S4 (±0.3 kcal/mol)

O=C(O)N(c1nnc(F)s1)S(=O)(=O)[C@]1(CO)CS[C@@](S)(CO)C1: 1.0
O=C(O)N(c1nnc(F)s1)S(=O)(=O)[C@]1(CO)CS[C@](S)(CO)C1: 0.0

C7H10F2 (±0.19 kcal/mol)

C=CCC/C=C\C(F)F: 1.8
C=CCC/C=C/C(F)F: 0.0

C14H31FN2O2Si (±0.3 kcal/mol)

CC[C@H]1CCC[C@](F)(C(C)(C)[Si](C)(C)[C@@H](NO)OC)N1: 4.8
CC[C@H]1CCC[C@@](F)(C(C)(C)[Si](C)(C)[C@H](NO)OC)N1: 3.9
CC[C@H]1CCC[C@](F)(C(C)(C)[Si](C)(C)[C@H](NO)OC)N1: 3.2
CC[C@H]1CCC[C@@](F)(C(C)(C)[Si](C)(C)[C@@H](NO)OC)N1: 0.0

C5H7NO2 (±0.4 kcal/mol)

COCC#CC(N)=O: 10.5
OCCc1ccon1: 1.4
C=C[C@H](C=O)OC=N: 0.0

C10H21NO2S (±0.6 kcal/mol)

CO[C@H]1C[C@@H](S)[C@H](C(C)(C)CNO)C1: 53.7
CC(C)(C)N1CCC(S(C)(=O)=O)CC1: 13.5
CC(C)(C)[C@H]1CCC[C@@H](S(C)(=O)=O)N1: 5.6
CC(C)(C)C1CCN(S(C)(=O)=O)CC1: 5.1
CC(C)CCC1(S(N)(=O)=O)CCCC1: 0.0

C5H9F (±0.16 kcal/mol)

CC/C(C)=C\F: 0.2
CC/C(C)=C/F: 0.0